Reaction energies, computed (isolated molecules, 298.15 K, machine-learned potential, ±0.03 eV)

reaction                                                                                                  type                                                heat of reaction (eV)  ΔG (eV)
CC(=O)c1ccc(C(=O)O)nc1 + C (methane) -> CC (ethane) + O=Cc1ccc(C(=O)O)nc1                                 exchange of groups with methane                     0.414                  0.380
CC(=O)c1ccc(C(=O)O)nc1 + CN (methylamine) -> CN=C(C)c1ccc(C(=O)O)nc1 + O (water)                          imine formation with methylamine                    -0.063                 -0.013
CC(=O)c1ccc(C(=O)O)nc1 + O[N+](=O)[O-] (nitric acid) -> CC(=O)c1cnc(C(=O)O)c([N+](=O)[O-])c1 + O (water)  nitration of the aromatic ring with nitric acid     -0.780                 -0.723
CC(=O)c1ccc(C(=O)O)nc1 -> CC(=O)c1cccnc1 (3-acetylpyridine) + O=C=O (carbon dioxide)                      loss of carbon dioxide                              -0.169                 -0.646
CC(=O)c1ccc(C(=O)O)nc1 + NO (hydroxylamine) -> CC(=NO)c1ccc(C(=O)O)nc1 + O (water)                        oxime formation                                     -0.491                 -0.424
CC(=O)c1ccc(C(=O)O)nc1 + O (water) -> CC(O)(O)c1ccc(C(=O)O)nc1                                            hydration of the carbonyl group                     -0.194                 0.321
CC(=O)c1ccc(C(=O)O)nc1 + CO (methanol) -> COC(=O)c1ccc(C(C)=O)cn1 + O (water)                             esterification with methanol                        -0.090                 -0.053
CC(=O)c1ccc(C(=O)O)nc1 + ClCl (chlorine) -> CC(=O)c1cnc(C(=O)O)cc1Cl + Cl (hydrogen chloride)             chlorination of the aromatic ring                   -1.067                 -1.040
CC(=O)C1CCCC1CO + ClCl (chlorine) -> CC(=O)C1CCCC1C(O)Cl + Cl (hydrogen chloride)                         chlorination of a saturated carbon                  -1.549                 -1.486
CC(=O)C1CCCC1CO -> C=C1CCCC1C(C)=O + O (water)                                                            loss of water                                       0.363                  -0.120
CC(=O)C1CCCC1CO + NO (hydroxylamine) -> CC(=NO)C1CCCC1CO + O (water)                                      oxime formation                                     -0.468                 -0.375
CC(=O)C1CCCC1CO + [H][H] (hydrogen) -> CC(O)C1CCCC1CO                                                     hydrogenation of the C=O bond                       -0.590                 -0.165
CC(=O)C1CCCC1CO + O (water) -> CC(O)(O)C1CCCC1CO                                                          hydration of the carbonyl group                     -0.282                 0.264
CC(=O)C1CCCC1CO + C (methane) -> CC(=O)C1CCCC1C + CO (methanol)                                           exchange of groups with methane                     0.311                  0.207
CC(=O)C1CCCC1CO + C#N (hydrogen cyanide) -> CC(O)(C#N)C1CCCC1CO                                           addition of hydrogen cyanide to the carbonyl group  -0.525                 0.035
CC(=O)C1CCCC1CO -> CC(=O)C1CCCC1C=O + [H][H] (hydrogen)                                                   loss of hydrogen from the alcohol                   0.745                  0.358
COC(O)(CC(C)=O)CN(C)C + NO (hydroxylamine) -> COC(O)(CC(C)=NO)CN(C)C + O (water)                          oxime formation                                     -0.461                 -0.398
COC(O)(CC(C)=O)CN(C)C -> COC(=CN(C)C)CC(C)=O + O (water)                                                  loss of water                                       0.741                  0.211
COC(O)(CC(C)=O)CN(C)C + O (water) -> COC(O)(CN(C)C)CC(C)(O)O                                              hydration of the carbonyl group                     -0.288                 0.263
COC(O)(CC(C)=O)CN(C)C + ClCl (chlorine) -> CC(=O)CC(O)(CN(C)C)OCCl + Cl (hydrogen chloride)               chlorination of a saturated carbon                  -1.324                 -1.298
COC(O)(CC(C)=O)CN(C)C -> COC(=CC(C)=O)CN(C)C + O (water)                                                  loss of water                                       0.688                  0.183
COC(O)(CC(C)=O)CN(C)C + C#N (hydrogen cyanide) -> COC(O)(CN(C)C)CC(C)(O)C#N                               addition of hydrogen cyanide to the carbonyl group  -0.432                 0.124
COC(O)(CC(C)=O)CN(C)C + C (methane) -> CC(C)=O (acetone) + COC(C)(O)CN(C)C                                exchange of groups with methane                     0.107                  -0.012
COC(O)(CC(C)=O)CN(C)C + [H][H] (hydrogen) -> COC(O)(CC(C)O)CN(C)C                                         hydrogenation of the C=O bond                       -0.478                 -0.080
NC1CCN(Br)C(=O)C1 + ClCl (chlorine) -> NC1CC(=O)N(Br)C(Cl)C1 + Cl (hydrogen chloride)                     chlorination of a saturated carbon                  -1.343                 -1.318
NC1CCN(Br)C(=O)C1 + ClCl (chlorine) -> NC1CC(=O)N(Br)CC1Cl + Cl (hydrogen chloride)                       chlorination of a saturated carbon                  -1.305                 -1.277